Computed enthalpies of isomers (isolated molecules, 298.15 K):

C4H7NO2S (±0.8 kJ/mol)

isomer,enthalpy above the lowest of these (kJ/mol)
CS/C(CC=O)=N/O,0.0
CS/C(CC=O)=N\O,13.9

C12H10F3NSi (±3 kJ/mol)

isomer,enthalpy above the lowest of these (kJ/mol)
FC(F)(F)c1ccc(-c2ncccc2[SiH3])cc1,0.0
FC(F)(F)c1ccc(-c2cccnc2[SiH3])cc1,9.7

C8H11NO5 (±1 kJ/mol)

isomer,enthalpy above the lowest of these (kJ/mol)
CC(=O)O[C@H]1C[C@H]([N+](=O)[O-])CCC1=O,0.0
CC(=O)O[C@H]1C[C@@H]([N+](=O)[O-])CCC1=O,1.5

C12H17FO5S (±1.2 kJ/mol)

isomer,enthalpy above the lowest of these (kJ/mol)
C=C[C@H]1CO[C@]2(C(=O)O)OCC[C@H]2S[C@H]1O[C@@H](C)F,0.0
C=C[C@H]1CO[C@]2(C(=O)O)OCC[C@H]2S[C@@H]1O[C@@H](C)F,1.6
C=C[C@H]1CO[C@@]2(C(=O)O)OCC[C@@H]2S[C@H]1O[C@@H](C)F,10.4
C=C[C@H]1CO[C@@]2(C(=O)O)OCC[C@@H]2S[C@@H]1O[C@H](C)F,12.8